# Calculated bonds broken and formed (isolated molecules, 298.15 K, bond dissociation enthalpies in kJ/mol, ±2 kJ/mol)

OCc1ccc(O)cn1 + ClCl → OCc1cc(Cl)c(O)cn1 + Cl; broken C-H in OCc1ccc(O)cn1 474.1, Cl-Cl in ClCl 242.0; formed C-Cl in OCc1cc(Cl)c(O)cn1 409.5, H-Cl in Cl 431.1; ΔH 716.1 - 840.6 = -124.5 kJ/mol